## Calculated effects of one substituent (gas phase, 298.15 K, machine-learned potential, ±0.5 kcal/mol)

### Bond dissociation enthalpy

| substituent | molecule | product | bond dissociation enthalpy (kcal/mol) |
| --- | --- | --- | --- |
| phenyl | O=C(O)c1cnc(-c2ccccc2)nc1 | O=C(O)c1[c]nc(-c2ccccc2)nc1 + [H] | 107.1 |
| amino | Nc1ncc(C(=O)O)cn1 | Nc1n[c]c(C(=O)O)cn1 + [H] | 107.6 |
| tert-butyl | CC(C)(C)c1ncc(C(=O)O)cn1 | CC(C)(C)c1n[c]c(C(=O)O)cn1 + [H] | 107.7 |
| carbamoyl | NC(=O)c1ncc(C(=O)O)cn1 | NC(=O)c1n[c]c(C(=O)O)cn1 + [H] | 107.8 |
| formyl | O=Cc1ncc(C(=O)O)cn1 | O=Cc1n[c]c(C(=O)O)cn1 + [H] | 108.0 |
| methyl | Cc1ncc(C(=O)O)cn1 | Cc1n[c]c(C(=O)O)cn1 + [H] | 108.0 |
| mercapto | O=C(O)c1cnc(S)nc1 | O=C(O)c1[c]nc(S)nc1 + [H] | 108.1 |
| hydroxy | O=C(O)c1cnc(O)nc1 | O=C(O)c1[c]nc(O)nc1 + [H] | 108.2 |
| H | O=C(O)c1cncnc1 | O=C(O)c1[c]ncnc1 + [H] | 108.7 |
| cyano | N#Cc1ncc(C(=O)O)cn1 | N#Cc1n[c]c(C(=O)O)cn1 + [H] | 109.1 |
| trifluoromethyl | O=C(O)c1cnc(C(F)(F)F)nc1 | O=C(O)c1[c]nc(C(F)(F)F)nc1 + [H] | 109.8 |
| fluoro | O=C(O)c1cnc(F)nc1 | O=C(O)c1[c]nc(F)nc1 + [H] | 110.1 |

| substituent | molecule | product | bond dissociation enthalpy (kcal/mol) |
| --- | --- | --- | --- |
| 4-chlorophenyl | NC(O)(CC(=O)O)c1ccc(Cl)cc1 | NC([O])(CC(=O)O)c1ccc(Cl)cc1 + [H] | 105.2 |
| cyanomethyl | N#CCC(N)(O)CC(=O)O | N#CCC(N)([O])CC(=O)O + [H] | 107.8 |
| allyl | C=CCC(N)(O)CC(=O)O | C=CCC(N)([O])CC(=O)O + [H] | 109.1 |
| methyl | CC(N)(O)CC(=O)O | CC(N)([O])CC(=O)O + [H] | 109.4 |
| H | NC(O)CC(=O)O | NC([O])CC(=O)O + [H] | 109.4 |
| nitro | NC(O)(CC(=O)O)[N+](=O)[O-] | NC([O])(CC(=O)O)[N+](=O)[O-] + [H] | 111.6 |

### Proton affinity

| substituent | molecule | product | proton affinity (kcal/mol) |
| --- | --- | --- | --- |
| cyano | CN(C)c1cnccc1C#N | CN(C)c1c[nH+]ccc1C#N | 220.9 |
| trifluoromethyl | CN(C)c1cnccc1C(F)(F)F | CN(C)c1c[nH+]ccc1C(F)(F)F | 222.8 |
| carboxy | CN(C)c1cnccc1C(=O)O | CN(C)c1c[nH+]ccc1C(=O)O | 224.4 |
| formyl | CN(C)c1cnccc1C=O | CN(C)c1c[nH+]ccc1C=O | 225.2 |
| fluoro | CN(C)c1cnccc1F | CN(C)c1c[nH+]ccc1F | 229.3 |
| mercapto | CN(C)c1cnccc1S | CN(C)c1c[nH+]ccc1S | 229.9 |
| methoxycarbonyl | COC(=O)c1ccncc1N(C)C | COC(=O)c1cc[nH+]cc1N(C)C | 230.8 |
| hydroxy | CN(C)c1cnccc1O | CN(C)c1c[nH+]ccc1O | 231.2 |
| isopropyl | CC(C)c1ccncc1N(C)C | CC(C)c1cc[nH+]cc1N(C)C | 233.1 |
| methylthio | CSc1ccncc1N(C)C | CSc1cc[nH+]cc1N(C)C | 233.9 |
| cyclopropyl | CN(C)c1cnccc1C1CC1 | CN(C)c1c[nH+]ccc1C1CC1 | 234.3 |
| methoxy | COc1ccncc1N(C)C | COc1cc[nH+]cc1N(C)C | 236.0 |